**Computed reaction enthalpies from bond strengths (gas phase, 298.15 K, bond dissociation enthalpies in kcal/mol, ±0.6 kcal/mol)**

COC(N)C(=O)NCc1ccncc1 + chloromethane (CCl) -> methane (C) + COC(N)C(=O)NCc1ccncc1Cl; broken H-C in COC(N)C(=O)NCc1ccncc1 113.0, C-Cl in chloromethane (CCl) 83.6; formed H-C in methane (C) 104.7, C-Cl in COC(N)C(=O)NCc1ccncc1Cl 97.1; ΔH 196.6 - 201.8 = -5.2 kcal/mol